**Enthalpies of isomers, calculated (gas phase, 298.15 K)**

C5H10ClN (±0.17 kcal/mol)

isomer	ΔH relative to the lowest isomer listed (kcal/mol)
CC[C@H]1C[N@@]1CCl	5.7
CC[C@H]1C[N@]1CCl	0.0

C19H25NO3S (±0.3 kcal/mol)

isomer	ΔH relative to the lowest isomer listed (kcal/mol)
O=C(N[C@H]1CCCC[C@H]2OCOC[C@H]21)[C@@H]1SCCc2ccccc21	3.6
O=C(N[C@H]1CCCC[C@H]2OCOC[C@H]21)[C@H]1SCCc2ccccc21	0.0
O=C(N[C@H]1CCCC[C@H]2OCOC[C@@H]21)[C@@H]1SCCc2ccccc21	0.9
O=C(N[C@H]1CCCC[C@@H]2OCOC[C@H]12)[C@H]1SCCc2ccccc21	4.2

C6H14NP (±0.18 kcal/mol)

isomer	ΔH relative to the lowest isomer listed (kcal/mol)
CP(C)C/C=C\CN	1.3
CP(C)C/C=C/CN	0.0

C8H11FO2 (±0.5 kcal/mol)

isomer	ΔH relative to the lowest isomer listed (kcal/mol)
C=C[C@H](OC(=O)CF)C1CC1	19.9
C=C[C@H](F)OC/C=C/[C@H]1CO1	49.7
C=C[C@H](OC/C=C\F)C(C)=O	29.9
C=C[C@H](F)C[C@H](C=C)C(=O)O	0.0

C8H15NO (±0.2 kcal/mol)

isomer	ΔH relative to the lowest isomer listed (kcal/mol)
N[C@H]1CCC[C@H](C2CC2)O1	5.9
N[C@H]1CCC[C@@H](C2CC2)O1	0.0

C15H15N3O5 (±0.3 kcal/mol)

isomer	ΔH relative to the lowest isomer listed (kcal/mol)
COC(=O)c1cccc(CCOC(=O)n2ccnc2/C=N/O)c1	1.4
COC(=O)c1cccc(CCOC(=O)n2ccnc2/C=N\O)c1	0.0